## Geometry and vibrations, calculated (gas phase, Å, at the energy minimum)

### O=C[C@H]1O[C@H]1[C@H]1CO1, C5H6O3

14
O=C[C@H]1O[C@H]1[C@H]1CO1
H -0.6024 -2.2123 -1.2012
C -0.1374 1.1568 -0.2424
C 1.2506 -1.6377 -0.2154
O 1.9821 -2.2522 -0.9544
H -0.8351 1.2362 1.8340
O -1.0495 -1.0245 0.5167
C -0.2660 1.7654 1.0815
H -1.6905 -0.0031 -1.2146
H 0.0315 1.7984 -1.1002
H 1.5900 -1.2004 0.7316
H -0.1820 2.8382 1.1866
O 0.9395 1.1041 0.6814
C -0.8380 -0.1215 -0.5520
C -0.1928 -1.4474 -0.5516

Harmonic vibrations (cm^-1): 58, 84, 205, 227, 301, 322, 477, 544, 658, 754, 858, 885, 912, 971, 995, 1025, 1089, 1108, 1128, 1171, 1176, 1179, 1262, 1284, 1346, 1407, 1434, 1486, 1528, 1768, 3033, 3121, 3124, 3145, 3156, 3226
Zero-point energy: 277.8 kJ/mol
Entropy at 298.15 K (vibrations below 60 cm^-1 counted as 60): 360.8 J/(mol K)
Rotational constants (GHz): 3.929, 1.581, 1.298

### O=C[C@H]1O[C@@H]1[C@H]1CO1, C5H6O3

14
O=C[C@H]1O[C@@H]1[C@H]1CO1
H -1.1348 0.5450 0.3520
O 0.8672 1.0132 0.8813
C 0.2783 2.3803 -1.0693
H 1.1362 -1.5654 0.0899
H 1.6360 0.6523 -1.0869
H -0.4102 2.9022 -0.3811
C -0.1062 0.2250 0.2140
O 0.5680 2.8253 -2.1507
C 0.8044 1.0904 -0.5493
H -1.6277 -1.6581 1.5279
C -0.7996 -2.1053 0.9931
O -0.8804 -2.0054 -0.4321
H -0.4442 -3.0566 1.3646
C 0.1130 -1.2430 0.2467

Harmonic vibrations (cm^-1): 61, 112, 153, 191, 334, 358, 381, 509, 536, 836, 862, 894, 902, 965, 998, 1078, 1106, 1117, 1161, 1164, 1172, 1205, 1242, 1279, 1296, 1367, 1426, 1508, 1543, 1786, 2945, 3118, 3131, 3149, 3171, 3217
Zero-point energy: 276.8 kJ/mol
Entropy at 298.15 K (vibrations below 60 cm^-1 counted as 60): 364.2 J/(mol K)
Rotational constants (GHz): 5.742, 1.051, 0.949

### O=C[C@H]1O[C@@H]1CCO, C5H8O3

16
O=C[C@H]1O[C@@H]1CCO
H 1.2037 -1.6820 0.1543
H -0.0568 -0.7455 -1.8433
O -0.3278 1.3082 0.2860
C 0.9680 -0.4499 -1.5975
C -2.0812 0.3240 1.6928
H 1.6320 -1.1064 -2.1555
H 0.5856 0.2049 1.8256
C 1.2376 -0.6223 -0.1104
H -1.7310 1.0417 2.4559
C -1.1680 0.1697 0.5291
H 0.6706 1.4490 -1.5376
H 2.2486 -0.2678 0.0957
C 0.2787 0.1131 0.7880
O -3.1126 -0.2882 1.8089
O 1.2382 0.8618 -2.0458
H -1.5856 -0.3102 -0.3462

Harmonic vibrations (cm^-1): 47, 101, 160, 192, 243, 295, 403, 422, 505, 527, 596, 790, 853, 884, 926, 998, 1017, 1053, 1111, 1119, 1136, 1177, 1222, 1240, 1282, 1320, 1385, 1394, 1410, 1445, 1474, 1487, 1524, 1784, 2946, 3014, 3042, 3093, 3108, 3124, 3180, 3800
Zero-point energy: 339.9 kJ/mol
Entropy at 298.15 K (vibrations below 60 cm^-1 counted as 60): 374.3 J/(mol K)
Rotational constants (GHz): 5.207, 1.026, 0.996

### O=C[C@H]1O[C@H]1CCl, C4H5ClO2

12
O=C[C@H]1O[C@H]1CCl
C -0.6973 -1.5746 -0.3018
C 0.4514 1.2481 -0.6884
H -0.5666 -1.0392 1.8054
C -0.1546 -0.7831 0.8375
H -0.1084 -1.5459 -1.2334
Cl -1.0502 2.1731 -0.9382
H 1.2762 1.9535 -0.7225
O 1.2614 -0.5469 0.8098
H 0.3485 1.2331 1.4984
O -1.7082 -2.2242 -0.2087
C 0.3969 0.5660 0.6449
H 0.5510 0.5401 -1.5030

Harmonic vibrations (cm^-1): 42, 96, 182, 269, 316, 409, 458, 514, 783, 802, 890, 936, 984, 1048, 1074, 1133, 1183, 1212, 1271, 1293, 1350, 1418, 1478, 1509, 1781, 2962, 3106, 3143, 3172, 3176
Zero-point energy: 227.2 kJ/mol
Entropy at 298.15 K (vibrations below 60 cm^-1 counted as 60): 358.2 J/(mol K)
Rotational constants (GHz): 3.234, 1.424, 1.077